**Bond strengths of O=C(OC1CCCCC1)C12CCCCC1CC2, computed (gas phase, 298.15 K, ±0.6 kcal/mol)**

bond: radicals formed | bond dissociation enthalpy (kcal/mol)
- C-O: O=[C]C12CCCCC1CC2 + [O]C1CCCCC1 | 100.0
- C-O: [O]C(=O)C12CCCCC1CC2 + [CH]1CCCCC1 | 90.3
- C-C: O=[C]OC1CCCCC1 + C1CCC2CC[C]2C1 | 93.3
- C-H: O=C(O[C]1CCCCC1)C12CCCCC1CC2 + hydrogen atom, [H] | 99.5
- C-H: O=C(OC1[CH]CCCC1)C12CCCCC1CC2 + hydrogen atom, [H] | 100.2
- C-H: O=C(OC1C[CH]CCC1)C12CCCCC1CC2 + hydrogen atom, [H] | 99.0
- C-H: O=C(OC1CC[CH]CC1)C12CCCCC1CC2 + hydrogen atom, [H] | 99.0
- C-H: O=C(OC1CCCCC1)C12[CH]CCCC1CC2 + hydrogen atom, [H] | 96.9
- C-H: O=C(OC1CCCCC1)C12C[CH]CCC1CC2 + hydrogen atom, [H] | 98.8
- C-H: O=C(OC1CCCCC1)C12CC[CH]CC1CC2 + hydrogen atom, [H] | 98.9
- C-H: O=C(OC1CCCCC1)C12CCC[CH]C1CC2 + hydrogen atom, [H] | 96.9
- C-H: O=C(OC1CCCCC1)C12CCCC[C]1CC2 + hydrogen atom, [H] | 98.6
- C-H: O=C(OC1CCCCC1)C12C[CH]C1CCCC2 + hydrogen atom, [H] | 100.8
- C-H: O=C(OC1CCCCC1)C12[CH]CC1CCCC2 + hydrogen atom, [H] | 101.8